Reaction enthalpies from bond strengths (computed, gas phase, 298.15 K, bond dissociation enthalpies in kcal/mol, ±0.5 kcal/mol)

CCC(C)(C)CC=O + hydrogen fluoride (F) -> O=CCF + CCC(C)C; broken C-C in CCC(C)(C)CC=O 79.0, F-H in hydrogen fluoride (F) 136.3; formed C-F in O=CCF 102.3, C-H in CCC(C)C 96.9; ΔH 215.3 - 199.2 = 16.1 kcal/mol

C=C(C)C(CC=O)(OC)OC + methane (C) -> acetaldehyde (CC=O) + C=C(C)C(C)(OC)OC; broken C-C in C=C(C)C(CC=O)(OC)OC 83.9, C-H in methane (C) 104.7; formed C-C in acetaldehyde (CC=O) 84.4, C-H in C=C(C)C(C)(OC)OC 102.5; ΔH 188.6 - 186.9 = 1.7 kcal/mol